Geometry and vibrations, calculated (gas phase, Å, at the energy minimum):

CN(C)[C@@H]1CC[C@H](/C(Cl)=N\OC#N)CNC1, C10H17ClN4O:

Frequencies (harmonic, cm-1): 14, 40, 48, 87, 95, 134, 151, 161, 184, 220, 242, 252, 268, 268, 316, 347, 356, 393, 412, 442, 447, 470, 489, 514, 540, 621, 628, 648, 733, 775, 785, 826, 862, 899, 913, 920, 972, 1017, 1035, 1070, 1077, 1078, 1101, 1112, 1128, 1140, 1170, 1180, 1220, 1225, 1248, 1276, 1277, 1311, 1324, 1326, 1329, 1378, 1388, 1391, 1404, 1409, 1428, 1442, 1472, 1482, 1492, 1498, 1499, 1513, 1513, 1518, 1523, 1542, 1654, 2300, 2879, 2933, 2939, 2978, 3038, 3042, 3051, 3061, 3082, 3085, 3089, 3092, 3098, 3108, 3133, 3144, 3557
Zero-point energy: 725 kJ/mol
Entropy at 298.15 K (vibrations below 60 cm^-1 counted as 60): 540.0 J/(mol K)
Rotational constants (GHz): 0.838, 0.254, 0.227

33
CN(C)[C@@H]1CC[C@H](/C(Cl)=N\OC#N)CNC1
C 2.39 1.29 1.17
H 0.30 -3.00 -0.75
H -1.32 -3.31 -1.42
C -0.02 0.76 1.36
H -1.57 2.02 0.95
H 0.33 0.31 -2.24
N -1.20 -1.73 0.00
H 0.10 1.41 2.22
O 2.52 3.31 0.24
Cl 2.97 0.10 2.26
H -0.93 -3.78 0.24
H 0.96 1.82 -0.26
H 2.38 -0.19 -0.98
H -2.62 -2.67 1.21
H 1.48 -1.15 0.19
C -0.76 -3.02 -0.52
H -3.28 -2.08 -0.33
C 1.41 -0.29 -0.48
H 0.01 -0.27 1.71
C -2.57 -1.86 0.48
C 1.16 0.96 0.38
H -1.34 1.40 -1.28
N -1.35 1.04 0.83
H -2.88 -0.94 0.98
C 0.34 -0.53 -1.53
C 3.21 4.41 0.29
N 3.78 5.42 0.28
H 0.62 -1.40 -2.11
H -1.70 -0.97 -1.90
N 3.09 2.36 1.19
C -1.09 -0.69 -1.01
H -2.76 0.61 -0.61
C -1.67 0.65 -0.54

C=Cc1cccc(/C=C/CO)c1, C11H12O:

Frequencies (harmonic, cm-1): 25, 30, 77, 92, 126, 206, 230, 269, 303, 342, 372, 429, 452, 483, 546, 568, 620, 680, 720, 752, 802, 845, 910, 920, 926, 934, 974, 991, 997, 1014, 1017, 1046, 1059, 1111, 1129, 1189, 1191, 1202, 1260, 1308, 1316, 1332, 1341, 1354, 1377, 1422, 1444, 1480, 1513, 1525, 1628, 1648, 1683, 1704, 3022, 3094, 3136, 3151, 3160, 3163, 3177, 3179, 3192, 3206, 3247, 3836
Zero-point energy: 523 kJ/mol
Entropy at 298.15 K (vibrations below 60 cm^-1 counted as 60): 452.1 J/(mol K)
Rotational constants (GHz): 1.898, 0.410, 0.346

24
C=Cc1cccc(/C=C/CO)c1
C -0.63 -4.17 -1.03
H 0.19 2.80 -0.02
C -0.51 -1.68 -0.81
C 0.14 -0.64 -0.16
O 1.61 2.96 3.40
C 0.45 1.81 0.34
H -0.24 -5.14 -0.76
H -2.08 -2.16 -2.22
C -1.25 0.98 -1.25
C -0.09 -3.06 -0.54
H -2.71 0.18 -2.60
C 1.93 2.91 2.01
C 1.31 1.72 1.35
H 1.58 0.75 1.77
H 0.66 2.93 3.48
C -0.22 0.70 -0.36
H 3.01 2.86 1.97
C -1.55 -1.37 -1.69
H 0.96 -0.88 0.51
H -1.48 -4.15 -1.70
H -1.54 2.01 -1.42
H 0.76 -3.15 0.14
C -1.91 -0.05 -1.91
H 1.61 3.82 1.50

C=Cc1cccc(/C=C\CO)c1, C11H12O:

Frequencies (harmonic, cm-1): 31, 56, 78, 115, 158, 206, 218, 270, 302, 358, 414, 434, 458, 506, 558, 558, 660, 692, 722, 732, 756, 824, 919, 920, 926, 928, 959, 993, 1003, 1015, 1016, 1058, 1072, 1085, 1113, 1173, 1188, 1209, 1242, 1264, 1306, 1337, 1348, 1367, 1406, 1444, 1460, 1474, 1507, 1517, 1621, 1651, 1681, 1691, 3034, 3082, 3147, 3152, 3159, 3168, 3176, 3183, 3197, 3202, 3246, 3842
Zero-point energy: 524 kJ/mol
Entropy at 298.15 K (vibrations below 60 cm^-1 counted as 60): 446.3 J/(mol K)
Rotational constants (GHz): 1.254, 0.623, 0.446

24
C=Cc1cccc(/C=C\CO)c1
C -0.81 -2.25 -2.31
C -2.11 1.69 0.21
C 2.31 -1.22 -0.55
H 2.33 0.96 2.04
C 0.44 -2.21 -1.83
H 1.19 -2.86 -2.27
H 2.98 -1.79 -1.18
C 0.93 -1.33 -0.77
H -1.37 1.45 -0.56
C -0.34 1.03 1.92
C 0.55 0.25 1.05
H -2.93 0.99 0.12
H 3.87 -0.33 0.61
C 0.07 -0.60 0.06
H -2.05 2.16 2.34
C 2.81 -0.40 0.45
C -1.49 1.62 1.57
H -0.00 1.15 2.94
H -1.00 -0.72 -0.05
O -2.68 2.97 -0.02
H -1.98 3.62 0.02
C 1.94 0.33 1.25
H -1.59 -1.61 -1.94
H -1.07 -2.93 -3.10

C#CCCC(=O)C(=O)O, C6H6O3:

Frequencies (harmonic, cm-1): 54, 72, 94, 107, 206, 275, 327, 374, 398, 475, 558, 653, 660, 670, 690, 716, 803, 830, 973, 1029, 1047, 1105, 1184, 1230, 1311, 1316, 1395, 1433, 1449, 1486, 1765, 1844, 2182, 3056, 3066, 3088, 3109, 3464, 3668
Zero-point energy: 288 kJ/mol
Entropy at 298.15 K (vibrations below 60 cm^-1 counted as 60): 402.0 J/(mol K)
Rotational constants (GHz): 4.432, 0.746, 0.644

15
C#CCCC(=O)C(=O)O
H -2.88 1.76 1.09
C 2.79 -1.70 -1.59
C -1.45 0.90 1.90
C -1.03 0.63 0.44
C 0.53 -0.34 -1.26
H 3.70 -2.24 -1.73
C 1.77 -1.09 -1.46
O -1.75 1.06 -0.44
H 1.04 0.40 0.73
O -2.58 1.59 2.00
C 0.23 -0.14 0.22
H 0.15 -1.09 0.75
H 0.60 0.63 -1.76
O -0.81 0.51 2.83
H -0.30 -0.87 -1.73

C=CO[C@@H](/C=C/[SiH3])OC, C6H12O2Si:

Frequencies (harmonic, cm-1): 38, 59, 96, 108, 125, 141, 151, 207, 244, 247, 322, 379, 462, 598, 623, 644, 704, 733, 814, 827, 855, 897, 948, 956, 970, 974, 994, 1027, 1069, 1088, 1151, 1186, 1194, 1217, 1257, 1331, 1342, 1393, 1399, 1439, 1484, 1500, 1520, 1670, 1697, 2249, 2251, 2256, 3021, 3023, 3099, 3148, 3154, 3158, 3171, 3192, 3275
Zero-point energy: 437 kJ/mol
Entropy at 298.15 K (vibrations below 60 cm^-1 counted as 60): 450.9 J/(mol K)
Rotational constants (GHz): 1.912, 0.716, 0.570

21
C=CO[C@@H](/C=C/[SiH3])OC
C -0.02 -0.75 0.72
H -1.04 -1.34 -3.55
H 0.00 1.94 0.99
C 0.95 1.57 0.61
H 1.98 -0.19 0.06
C -0.55 -1.08 -1.54
H 0.27 -1.40 1.55
H 3.48 1.97 -0.28
H 1.92 3.73 -0.78
C -0.75 -1.82 -2.63
H -0.67 -0.01 -1.53
O -1.20 -0.08 1.02
Si 2.34 2.75 0.23
C -2.23 -0.96 1.47
H -0.62 -2.89 -2.61
H 2.74 3.49 1.44
H -2.52 -1.65 0.68
H -3.07 -0.34 1.74
H -1.90 -1.53 2.34
C 1.06 0.25 0.43
O -0.18 -1.66 -0.36

C=CO[C@@H](/C=C\[SiH3])OC, C6H12O2Si:

Frequencies (harmonic, cm-1): 18, 43, 92, 118, 134, 161, 214, 246, 268, 294, 360, 422, 486, 605, 633, 652, 704, 716, 759, 806, 857, 893, 942, 970, 974, 989, 996, 1020, 1047, 1093, 1149, 1184, 1190, 1200, 1254, 1343, 1374, 1400, 1408, 1440, 1484, 1499, 1518, 1660, 1698, 2226, 2260, 2262, 3026, 3027, 3104, 3129, 3156, 3161, 3172, 3190, 3276
Zero-point energy: 438 kJ/mol
Entropy at 298.15 K (vibrations below 60 cm^-1 counted as 60): 439.1 J/(mol K)
Rotational constants (GHz): 2.051, 0.870, 0.752

21
C=CO[C@@H](/C=C\[SiH3])OC
C 0.96 1.56 -1.35
H -0.57 2.80 1.51
H -1.35 0.50 -1.53
H 1.02 1.16 2.31
H -0.85 1.80 3.65
O 0.23 0.93 -0.31
C 1.32 -2.88 -1.15
O -0.16 -1.07 -1.42
Si -0.41 1.55 2.25
H 1.60 2.30 -0.89
H 1.98 -3.45 -0.52
C -1.51 0.17 1.64
C -0.73 0.04 -0.76
H 0.80 -1.49 0.37
H -2.20 -0.25 2.37
H 1.57 0.83 -1.89
H -2.27 -1.17 0.19
H 1.18 -3.18 -2.18
H 0.28 2.05 -2.05
C -1.57 -0.37 0.41
C 0.68 -1.82 -0.65